**Conformers (computed, gas phase, atoms numbered as in the SMILES, hydrogens last, from a machine-learned potential, ±0.4 kJ/mol)**

**O=[N+]([O-])[C@H]1CO[C@H]([N+](=O)[O-])C1**

{"conformer": "1", "shape": "O1-N2-C4-C5 -102°; O6-C7-N8-O9 -31°", "energy_above_the_lowest_kj_per_mol": 0.00}
{"conformer": "2", "shape": "O1-N2-C4-C5 113°; O6-C7-N8-O9 -34°", "energy_above_the_lowest_kj_per_mol": 2.00}

**CSN[C@H](C(N)=O)C(=O)O**

{"conformer": "1", "shape": "C1-S2-N3-C4 -66°; S2-N3-C4-C5 -119°; N3-C4-C5-N6 6°; C4-C5-N6-H16 179°; N3-C4-C8-O9 -12°; hydrogen bond O10-H···O7 1.73 Å", "energy_above_the_lowest_kj_per_mol": 0.00}
{"conformer": "2", "shape": "C1-S2-N3-C4 111°; S2-N3-C4-C5 -110°; N3-C4-C5-N6 1°; C4-C5-N6-H16 -7°; N3-C4-C8-O9 -11°; hydrogen bond N3-H···O9 2.11 Å; hydrogen bond O10-H···O7 1.78 Å", "energy_above_the_lowest_kj_per_mol": 5.00}
{"conformer": "3", "shape": "C1-S2-N3-C4 -109°; S2-N3-C4-C5 -129°; N3-C4-C5-N6 -175°; C4-C5-N6-H16 16°; N3-C4-C8-O9 -175°; hydrogen bond N3-H···O7 2.05 Å; hydrogen bond N6-H···O9 2.10 Å", "energy_above_the_lowest_kj_per_mol": 5.15}
{"conformer": "4", "shape": "C1-S2-N3-C4 66°; S2-N3-C4-C5 61°; N3-C4-C5-N6 37°; C4-C5-N6-H16 -176°; N3-C4-C8-O9 -38°; hydrogen bond O10-H···O7 1.65 Å", "energy_above_the_lowest_kj_per_mol": 10.10}
{"conformer": "5", "shape": "C1-S2-N3-C4 -63°; S2-N3-C4-C5 -150°; N3-C4-C5-N6 25°; C4-C5-N6-H16 -178°; N3-C4-C8-O9 33°", "energy_above_the_lowest_kj_per_mol": 18.36}

**C=C[C@H]1CCCC[C@]1(C(=O)Nc1nsc(Br)n1)C(F)(F)F**

{"conformer": "1", "shape": "C1-C2-C3-C4 -10°; C7-C8-C9-O10 -23°; C8-C9-N11-C12 180°; C9-N11-C12-N13 2°; C7-C8-C18-F19 -70°; C2 on C3 equatorial; C9 on C8 axial; C18 on C8 equatorial", "energy_above_the_lowest_kj_per_mol": 0.00}
{"conformer": "2", "shape": "C1-C2-C3-C4 114°; C7-C8-C9-O10 6°; C8-C9-N11-C12 -174°; C9-N11-C12-N13 176°; C7-C8-C18-F19 -172°; C2 on C3 axial; C9 on C8 equatorial; C18 on C8 axial", "energy_above_the_lowest_kj_per_mol": 13.10}
{"conformer": "3", "shape": "C1-C2-C3-C4 14°; C7-C8-C9-O10 3°; C8-C9-N11-C12 -179°; C9-N11-C12-N13 4°; C7-C8-C18-F19 -171°; C2 on C3 axial; C9 on C8 equatorial; C18 on C8 axial", "energy_above_the_lowest_kj_per_mol": 15.43}
{"conformer": "4", "shape": "C1-C2-C3-C4 -114°; C7-C8-C9-O10 -4°; C8-C9-N11-C12 -174°; C9-N11-C12-N13 -3°; C7-C8-C18-F19 67°; C2 on C3 axial; C9 on C8 equatorial; C18 on C8 axial", "energy_above_the_lowest_kj_per_mol": 16.68}
{"conformer": "5", "shape": "C1-C2-C3-C4 129°; C7-C8-C9-O10 171°; C8-C9-N11-C12 180°; C9-N11-C12-N13 -8°; C7-C8-C18-F19 -50°; C2 on C3 axial; C9 on C8 equatorial; C18 on C8 axial", "energy_above_the_lowest_kj_per_mol": 18.54}